## Calculated isomers of C7H11N7O3S (gas phase, 298.15 K, from a machine-learned potential, ±0.03 eV)

isomer: ΔH relative to the lowest isomer listed (eV)
- CC(C)(C)n1nnc(S(=O)(=O)Nc2ncno2)n1: 0.000
- O=S(=O)(Nc1cc[nH]c1)[C@@H](CNO)c1nnn[nH]1: 0.322